Computed positions (Å), a relaxed molecule. Atoms in the order of the SMILES, hydrogens last

{"atoms": ["N", "C", "C", "C", "C", "C", "C", "C", "O", "C", "O", "C", "Cl", "C", "C", "H", "H", "H", "H", "H", "H", "H", "H", "H", "H", "H", "H"],
 "positions": [[5.435, 1.705, 0.419], [4.283, 1.591, 0.383], [2.857, 1.45, 0.341], [2.113, 1.546, 1.516], [0.732, 1.415, 1.466], [0.073, 1.183, 0.256], [-1.416, 0.992, 0.221], [-1.828, -0.472, 0.413], [-1.406, -0.983, 1.665], [-1.331, -1.38, -0.708], [-1.726, -0.797, -1.935], [-1.912, -2.768, -0.544], [-1.317, -3.831, -1.855], [0.833, 1.093, -0.914], [2.212, 1.226, -0.879], [2.616, 1.729, 2.454], [0.153, 1.51, 2.376], [-1.819, 1.339, -0.728], [-1.881, 1.566, 1.023], [-2.919, -0.514, 0.43], [-0.461, -0.821, 1.748], [-0.238, -1.447, -0.651], [-1.568, -1.45, -2.626], [-2.996, -2.744, -0.627], [-1.613, -3.211, 0.4], [0.33, 0.914, -1.855], [2.795, 1.16, -1.785]]}

Bonds of each atom but hydrogen, with their lengths:
N1: C2 1.158
C2: N1 1.158, C3 1.434
C3: C2 1.434, C4 1.394, C15 1.398
C4: C3 1.394, C5 1.388, H16 1.080
C5: C4 1.388, C6 1.397, H17 1.083
C6: C5 1.397, C7 1.502, C14 1.398
C7: C6 1.502, C8 1.533, H18 1.088, H19 1.090
C8: C7 1.533, O9 1.417, C10 1.526, H20 1.092
O9: C8 1.417, H21 0.962
C10: C8 1.526, O11 1.415, C12 1.514, H22 1.097
O11: C10 1.415, H23 0.964
C12: C10 1.514, Cl13 1.790, H24 1.087, H25 1.085
Cl13: C12 1.790
C14: C6 1.398, C15 1.386, H26 1.082
C15: C3 1.398, C14 1.386, H27 1.079

Triple bond: N1#C2
Aromatic bonds: C3:C4, C3:C15, C4:C5, C5:C6, C6:C14, C14:C15

SMILES: N#Cc1ccc(C[C@H](O)[C@H](O)CCl)cc1